# Calculated reaction energies (isolated molecules, 298.15 K, ±0.03 eV)

reaction: type; heat of reaction (eV)
Nc1cc(S)no1 + nitric acid (O[N+](=O)[O-]) -> Nc1onc(S)c1[N+](=O)[O-] + water (O): nitration of the aromatic ring with nitric acid; -1.376
O=C(O)c1cc(F)on1 + methanol (CO) -> COC(=O)c1cc(F)on1 + water (O): esterification with methanol; -0.239
O=C(O)c1cc(O)no1 + methanol (CO) -> COC(=O)c1cc(O)no1 + water (O): esterification with methanol; -0.240